## Calculated conformers (isolated molecules, atoms numbered as in the SMILES, hydrogens last, ±0.4 kJ/mol)

### NC[C@H](O)[C@@H](O)CC=O

conformer,shape,relative energy (kJ/mol)
1,H10-N1-C2-C3 167°; N1-C2-C3-O4 61°; C2-C3-O4-H15 -94°; C2-C3-C5-O6 75°; C3-C5-O6-H17 -55°; hydrogen bond O4-H···O6 2.12 Å; hydrogen bond O6-H···N1 1.98 Å,0.0
2,H10-N1-C2-C3 168°; N1-C2-C3-O4 61°; C2-C3-O4-H15 -95°; C2-C3-C5-O6 73°; C3-C5-O6-H17 -53°; hydrogen bond O4-H···O6 2.15 Å; hydrogen bond O6-H···N1 1.96 Å,5.2
3,H10-N1-C2-C3 -81°; N1-C2-C3-O4 -51°; C2-C3-O4-H15 37°; C2-C3-C5-O6 179°; C3-C5-O6-H17 -46°; hydrogen bond O4-H···N1 2.13 Å; hydrogen bond O6-H···O4 2.21 Å,7.5
4,H10-N1-C2-C3 -81°; N1-C2-C3-O4 -49°; C2-C3-O4-H15 33°; C2-C3-C5-O6 65°; C3-C5-O6-H17 44°; hydrogen bond O4-H···N1 2.09 Å; hydrogen bond O6-H···O4 2.18 Å,7.9
5,H10-N1-C2-C3 175°; N1-C2-C3-O4 -61°; C2-C3-O4-H15 -169°; C2-C3-C5-O6 173°; C3-C5-O6-H17 -171°; hydrogen bond O4-H···O6 2.15 Å; hydrogen bond O6-H···O9 2.12 Å,8.3

### COC(=O)c1cc(S)c(NC(=O)CBr)c(C(C)(C)C)c1

conformer,shape,relative energy (kJ/mol)
1,C1-O2-C3-O4 -1°; O2-C3-C5-C6 -1°; C6-C7-S8-H25 -124°; C7-C9-N10-C11 -65°; C9-N10-C11-O12 0°,0.0
2,C1-O2-C3-O4 0°; O2-C3-C5-C6 -179°; C6-C7-S8-H25 124°; C7-C9-N10-C11 65°; C9-N10-C11-O12 1°,1.7
3,C1-O2-C3-O4 0°; O2-C3-C5-C6 0°; C6-C7-S8-H25 -3°; C7-C9-N10-C11 100°; C9-N10-C11-O12 10°,9.8
4,C1-O2-C3-O4 0°; O2-C3-C5-C6 -179°; C6-C7-S8-H25 159°; C7-C9-N10-C11 -67°; C9-N10-C11-O12 176°,17.8

### C=C[C@]12C[C@H]1CC[C@H]2C[C@H]1CC[C@H](C=O)OC1

conformer,shape,relative energy (kJ/mol)
1,C1-C2-C3-C4 -14°; C7-C8-C9-C10 179°; C8-C9-C10-C11 142°; C12-C13-C14-O15 49°; C9 on C10 equatorial; C14 on C13 equatorial,0.0
2,C1-C2-C3-C4 -22°; C7-C8-C9-C10 -66°; C8-C9-C10-C11 -46°; C12-C13-C14-O15 57°; C9 on C10 equatorial; C14 on C13 equatorial,2.6
3,C1-C2-C3-C4 -23°; C7-C8-C9-C10 -59°; C8-C9-C10-C11 175°; C12-C13-C14-O15 -120°; C9 on C10 equatorial; C14 on C13 equatorial,3.4
4,C1-C2-C3-C4 97°; C7-C8-C9-C10 178°; C8-C9-C10-C11 141°; C12-C13-C14-O15 48°; C9 on C10 equatorial; C14 on C13 equatorial,7.0
5,C1-C2-C3-C4 90°; C7-C8-C9-C10 78°; C8-C9-C10-C11 160°; C12-C13-C14-O15 55°; C9 on C10 equatorial; C14 on C13 equatorial,10.6

### C=C[C@]12C[C@H]1CC[C@H]2C[C@@H]1CC[C@H](C=O)OC1

conformer,shape,relative energy (kJ/mol)
1,C1-C2-C3-C4 -22°; C7-C8-C9-C10 -60°; C8-C9-C10-C11 -63°; C12-C13-C14-O15 -125°; C9 on C10 equatorial; C14 on C13 axial,0.0
2,C1-C2-C3-C4 -14°; C7-C8-C9-C10 176°; C8-C9-C10-C11 -97°; C12-C13-C14-O15 28°; C9 on C10 equatorial; C14 on C13 axial,0.6
3,C1-C2-C3-C4 -167°; C7-C8-C9-C10 180°; C8-C9-C10-C11 -87°; C12-C13-C14-O15 53°; C9 on C10 axial; C14 on C13 equatorial,3.3
4,C1-C2-C3-C4 -23°; C7-C8-C9-C10 -69°; C8-C9-C10-C11 -159°; C12-C13-C14-O15 -125°; C9 on C10 equatorial; C14 on C13 axial,5.5
5,C1-C2-C3-C4 101°; C7-C8-C9-C10 -179°; C8-C9-C10-C11 176°; C12-C13-C14-O15 -123°; C9 on C10 equatorial; C14 on C13 axial,8.2

### COCC(=N)N(C)C

conformer,shape,relative energy (kJ/mol)
1,C1-O2-C3-C4 -80°; O2-C3-C4-N5 -13°; C3-C4-N6-C7 174°; hydrogen bond N5-H···O2 2.22 Å,0.0
2,C1-O2-C3-C4 63°; O2-C3-C4-N5 -129°; C3-C4-N6-C7 30°,0.5
3,C1-O2-C3-C4 -178°; O2-C3-C4-N5 6°; C3-C4-N6-C7 -174°; hydrogen bond N5-H···O2 2.13 Å,0.7
4,C1-O2-C3-C4 66°; O2-C3-C4-N5 -110°; C3-C4-N6-C7 -22°,4.0
5,C1-O2-C3-C4 180°; O2-C3-C4-N5 -106°; C3-C4-N6-C7 -175°,7.7

### COc1cc([C@H](C)CCl)n([C@@H](N)Oc2ccc(O)c(SC)n2)n1

conformer,shape,relative energy (kJ/mol)
1,C1-O2-C3-C4 -180°; C4-C5-C6-C7 23°; C5-C6-C8-Cl9 -170°; C5-N10-C11-N12 87°; N10-C11-N12-H35 177°,0.0
2,C1-O2-C3-C4 -180°; C4-C5-C6-C7 45°; C5-C6-C8-Cl9 -170°; C5-N10-C11-N12 168°; N10-C11-N12-H35 42°,6.4
3,C1-O2-C3-C4 180°; C4-C5-C6-C7 -119°; C5-C6-C8-Cl9 -57°; C5-N10-C11-N12 156°; N10-C11-N12-H35 -74°,17.8
4,C1-O2-C3-C4 1°; C4-C5-C6-C7 33°; C5-C6-C8-Cl9 -170°; C5-N10-C11-N12 152°; N10-C11-N12-H35 50°,20.7
5,C1-O2-C3-C4 -179°; C4-C5-C6-C7 -92°; C5-C6-C8-Cl9 -51°; C5-N10-C11-N12 174°; N10-C11-N12-H35 52°,28.5